Relaxed molecules: computed positions (pm); atoms in no particular order

| atom | x (pm) | y (pm) | z (pm) |
| --- | --- | --- | --- |
| H1 | -261.8 | -10.3 | -97.3 |
| H2 | -283.5 | 140.8 | 174.3 |
| C3 | -251.2 | -66.3 | -4.9 |
| O4 | 191.9 | 243.4 | -308.3 |
| H5 | -347.9 | -68.3 | 45.4 |
| H6 | -113.7 | 185.3 | 192.2 |
| H7 | 228.7 | 101.7 | -97.0 |
| H8 | 297.1 | -202.5 | 207.2 |
| H9 | 184.6 | -48.8 | -180.0 |
| O10 | 109.7 | 53.2 | -394.3 |
| H11 | 1.3 | -152.9 | 269.0 |
| C12 | 156.1 | 55.0 | -163.2 |
| C13 | -147.1 | -1.8 | 86.9 |
| C14 | -186.6 | 141.2 | 124.2 |
| C15 | -7.8 | -8.6 | 28.7 |
| H16 | -146.0 | -59.8 | 179.2 |
| C17 | 203.2 | -206.9 | 260.8 |
| H18 | -223.8 | -169.0 | -29.1 |
| C19 | 16.8 | 61.4 | -100.4 |
| O20 | -70.8 | 123.8 | -156.7 |
| C21 | 155.7 | 129.9 | -293.5 |
| C22 | 93.5 | -146.7 | 212.9 |
| H23 | -194.0 | 203.9 | 35.8 |
| C24 | 95.2 | -73.3 | 87.7 |
| H25 | 107.1 | 109.8 | -472.4 |
| H26 | 191.9 | -72.3 | 38.8 |
| H27 | 201.5 | -261.4 | 353.9 |

Bonds of each atom but hydrogen, with their lengths:
C3: H1 108.6, H5 109.0, C13 153.0, H18 109.0
O4: C21 120.0
O10: C21 134.8, H25 96.5
C12: H7 108.8, H9 108.9, C19 152.9, C21 150.3
C13: C3 153.0, C14 153.0, C15 151.1, H16 109.0
C14: H2 109.1, H6 109.0, C13 153.0, H23 108.6
C15: C13 151.1, C19 148.9, C24 135.2
C17: H8 108.2, C22 134.0, H27 107.9
C19: C12 152.9, C15 148.9, O20 121.4
O20: C19 121.4
C21: O4 120.0, O10 134.8, C12 150.3
C22: H11 108.1, C17 134.0, C24 145.1
C24: C15 135.2, C22 145.1, H26 108.4

Double bonds: O4=C21, C15=C24, C17=C22, C19=O20

SMILES: C=C/C=C(/C(=O)CC(=O)O)C(C)C

Atoms in the order of the SMILES: C17, C22, C24, C15, C19, O20, C12, C21, O4, O10, C13, C3, C14

---

| atom | x (pm) | y (pm) | z (pm) |
| --- | --- | --- | --- |
| H1 | 92.8 | 132.7 | -296.2 |
| O2 | 9.9 | 51.6 | 110.4 |
| C3 | -204.3 | 57.2 | -263.3 |
| P4 | -112.2 | 195.9 | -186.7 |
| H5 | 97.3 | -296.8 | 270.6 |
| C6 | 57.8 | 126.5 | -193.3 |
| H7 | 208.0 | -290.5 | 132.6 |
| H8 | 62.4 | 22.5 | -160.8 |
| H9 | -311.2 | 77.6 | -258.5 |
| O10 | 238.9 | -145.2 | 277.6 |
| H11 | -262.3 | 175.0 | 1.5 |
| C12 | -109.1 | 35.9 | 44.7 |
| C13 | 200.0 | -278.0 | 240.2 |
| C14 | 164.5 | -48.1 | 226.3 |
| H15 | -184.0 | -38.2 | -214.8 |
| H16 | -108.9 | 249.7 | 50.2 |
| C17 | -153.9 | 168.8 | -6.9 |
| H18 | -175.7 | 51.7 | -368.3 |
| H19 | 195.2 | 51.2 | 256.7 |
| O20 | -164.4 | -68.9 | 28.2 |
| H21 | 268.6 | -343.8 | 292.2 |
| N22 | 66.3 | -72.9 | 148.7 |
| H23 | 124.6 | 186.1 | -131.3 |

Bonds of each atom but hydrogen, with their lengths:
O2: C12 136.8, N22 141.9
C3: P4 183.3, H9 108.9, H15 108.9, H18 109.0
P4: C3 183.3, C6 183.7, C17 186.6
C6: H1 108.9, P4 183.7, H8 109.1, H23 108.9
O10: C13 143.3, C14 132.6
C12: O2 136.8, C17 149.4, O20 119.6
C13: H5 108.7, H7 108.6, O10 143.3, H21 108.3
C14: O10 132.6, H19 108.3, N22 127.6
C17: P4 186.6, H11 108.9, C12 149.4, H16 108.8
O20: C12 119.6
N22: O2 141.9, C14 127.6

Double bonds: C12=O20, C14=N22

SMILES: CO/C=N/OC(=O)CP(C)C

Atoms in the order of the SMILES: C13, O10, C14, N22, O2, C12, O20, C17, P4, C3, C6